Conformers of CO/C(CCc1ccccc1)=N\COC(F)(F)F (computed, gas phase, atoms numbered as in the SMILES, hydrogens last, machine-learned potential, ±0.4 kJ/mol)

conformer: shape | energy above the lowest (kJ/mol)
1: C1-O2-C3-C4 -2°; O2-C3-C4-C5 106°; C3-C4-C5-C6 -64°; C4-C5-C6-C7 86°; C3-N12-C13-O14 -178° | 0.0
2: C1-O2-C3-C4 -4°; O2-C3-C4-C5 169°; C3-C4-C5-C6 -74°; C4-C5-C6-C7 104°; C3-N12-C13-O14 -174° | 0.4
3: C1-O2-C3-C4 -2°; O2-C3-C4-C5 161°; C3-C4-C5-C6 -73°; C4-C5-C6-C7 106°; C3-N12-C13-O14 171° | 0.4
4: C1-O2-C3-C4 3°; O2-C3-C4-C5 -169°; C3-C4-C5-C6 73°; C4-C5-C6-C7 73°; C3-N12-C13-O14 172° | 0.4
5: C1-O2-C3-C4 16°; O2-C3-C4-C5 81°; C3-C4-C5-C6 179°; C4-C5-C6-C7 99°; C3-N12-C13-O14 177° | 5.2